# Electron affinities of radicals, calculated (isolated molecules, 298.15 K, ±0.02 eV)

radical,anion,electron affinity (eV)
[CH2]C(=O)Oc1ccc(Cl)o1,[CH2-]C(=O)Oc1ccc(Cl)o1,2.436